Calculated reaction thermochemistry (isolated molecules, 298.15 K, machine-learned potential, ±3 kJ/mol)

{"reaction": "CC(C)c1nnnn1C + ClCl (chlorine) -> CC(C)c1nnnn1CCl + Cl (hydrogen chloride)", "reaction_enthalpy_kj_per_mol": -108}